Reaction enthalpies from bond strengths (computed, gas phase, 298.15 K, bond dissociation enthalpies in kJ/mol, machine-learned potential, ±1.8 kJ/mol):

OCCCP + chlorine, ClCl → PCCCl + OCCl
Broken: C-C in OCCCP 354.0, Cl-Cl in chlorine, ClCl 242.0
Formed: C-Cl in PCCCl 348.9, C-Cl in OCCl 348.1
ΔH = 596.0 - 697.0 = -101.0 kJ/mol

OCCP + methane, C → CCP + methanol, CO
Broken: C-C in OCCP 345.8, C-H in methane, C 438.0
Formed: C-C in CCP 357.4, C-H in methanol, CO 401.6
ΔH = 783.8 - 759.0 = 24.8 kJ/mol

OCCPOC(F)(F)F + water, O → OCPOC(F)(F)F + methanol, CO
Broken: C-C in OCCPOC(F)(F)F 349.8, O-H in water, O 496.4
Formed: C-O in OCPOC(F)(F)F 371.7, C-H in methanol, CO 401.6
ΔH = 846.2 - 773.3 = 72.9 kJ/mol

PCC1CCC1 + hydrogen sulfide, S → mercaptocyclobutane, SC1CCC1 + methylphosphine, CP
Broken: C-C in PCC1CCC1 362.9, S-H in hydrogen sulfide, S 380.5
Formed: C-S in mercaptocyclobutane, SC1CCC1 320.4, C-H in methylphosphine, CP 410.1
ΔH = 743.4 - 730.5 = 12.9 kJ/mol

PCCc1ccccc1 + water, O → OCCP + benzene, c1ccccc1
Broken: C-C in PCCc1ccccc1 422.1, O-H in water, O 496.4
Formed: C-O in OCCP 387.1, C-H in benzene, c1ccccc1 471.0
ΔH = 918.5 - 858.1 = 60.4 kJ/mol